## Tautomers (calculated, gas phase, 298.15 K, ±0.013 to 0.03 eV)

| tautomer A | tautomer B | ΔH (A to B) (eV) | ΔG (A to B) (eV) | B at equilibrium (%) |
| --- | --- | --- | --- | --- |
| C=C(O)OC1CCC(O)=C(OC(C)=O)C1 | CC(=O)OC1CCC(=O)C(OC(C)=O)C1 | -1.547 | -1.572 | >99 |
| C=C(O)OC1=C(O)CCC(OC(C)=O)C1 | CC(=O)OC1CCC(=O)C(OC(C)=O)C1 | -1.448 | -1.452 | >99 |
| C=C(O)OC1CC=C(O)C(OC(C)=O)C1 | CC(=O)OC1CCC(=O)C(OC(C)=O)C1 | -1.538 | -1.565 | >99 |
| CC(=O)OC1=C(O)CCC(OC(C)=O)C1 | CC(=O)OC1CCC(=O)C(OC(C)=O)C1 | -0.405 | -0.383 | >99 |
| CC(C)(C)c1c[nH]c(=O)[nH]1 | CC(C)(C)c1c[nH]c(O)n1 | 0.347 | 0.358 | <1 |
| CC(C)(C)c1cnc(O)[nH]1 | CC(C)(C)c1c[nH]c(O)n1 | -0.059 | -0.055 | 90 |
| CC(C)CC=O | CC(C)C=CO | 0.387 | 0.380 | <1 |
| N#CC=C(S)OCCCl | N#CCC(=S)OCCCl | -0.312 | -0.304 | >99 |